**Conformers, computed (gas phase, atoms numbered as in the SMILES, hydrogens last, ±0.1 kcal/mol)**

COC(=O)[C@H](C)F

conformer: shape | relative energy (kcal/mol)
1: C1-O2-C3-O4 0°; O2-C3-C5-C6 108° | 0.00
2: C1-O2-C3-O4 -1°; O2-C3-C5-C6 -72° | 0.11
3: C1-O2-C3-O4 -177°; O2-C3-C5-C6 174° | 7.64

CCO[C@H]1C[C@H]([P@](C)CCl)[C@H]2SCN[C@H]2C1

1: C1-C2-O3-C4 -84°; C2-O3-C4-C5 155°; C5-C6-P7-C8 158°; C6-P7-C9-Cl10 48°; O3 on C4 equatorial; P7 on C6 axial; S12 on C11 axial; N14 on C15 equatorial | 0.00
2: C1-C2-O3-C4 -171°; C2-O3-C4-C5 173°; C5-C6-P7-C8 160°; C6-P7-C9-Cl10 49° | 2.51
3: C1-C2-O3-C4 -177°; C2-O3-C4-C5 163°; C5-C6-P7-C8 -101°; C6-P7-C9-Cl10 175°; O3 on C4 equatorial; P7 on C6 axial; S12 on C11 axial; N14 on C15 equatorial | 3.06
4: C1-C2-O3-C4 84°; C2-O3-C4-C5 84°; C5-C6-P7-C8 -102°; C6-P7-C9-Cl10 175°; O3 on C4 equatorial; P7 on C6 axial; S12 on C11 axial; N14 on C15 equatorial | 3.76
5: C1-C2-O3-C4 -179°; C2-O3-C4-C5 80°; C5-C6-P7-C8 -84°; C6-P7-C9-Cl10 -74° | 4.04

CCO[C@H]1C[C@H]([P@@](C)CCl)[C@@H]2SCN[C@H]2C1

1: C1-C2-O3-C4 -83°; C2-O3-C4-C5 153°; C5-C6-P7-C8 46°; C6-P7-C9-Cl10 -50°; O3 on C4 equatorial; P7 on C6 axial; S12 on C11 equatorial; N14 on C15 equatorial | 0.00
2: C1-C2-O3-C4 -172°; C2-O3-C4-C5 -56°; C5-C6-P7-C8 46°; C6-P7-C9-Cl10 -50°; O3 on C4 equatorial; P7 on C6 axial; S12 on C11 equatorial; N14 on C15 equatorial | 1.35
3: C1-C2-O3-C4 82°; C2-O3-C4-C5 86°; C5-C6-P7-C8 48°; C6-P7-C9-Cl10 -171°; O3 on C4 equatorial; P7 on C6 axial; S12 on C11 equatorial; N14 on C15 equatorial | 1.72
4: C1-C2-O3-C4 -173°; C2-O3-C4-C5 -58°; C5-C6-P7-C8 47°; C6-P7-C9-Cl10 -172°; O3 on C4 equatorial; P7 on C6 axial; S12 on C11 equatorial; N14 on C15 equatorial | 3.16
5: C1-C2-O3-C4 -179°; C2-O3-C4-C5 158°; C5-C6-P7-C8 53°; C6-P7-C9-Cl10 -172° | 3.85

CC(=O)/C=C/C(=O)CP(C)C

1: C1-C2-C4-C5 3°; C4-C5-C6-O7 -179°; C5-C6-C8-P9 -97°; C6-C8-P9-C10 45° | 0.00
2: C1-C2-C4-C5 1°; C4-C5-C6-O7 174°; C5-C6-C8-P9 81°; C6-C8-P9-C10 169° | 0.17
3: C1-C2-C4-C5 -1°; C4-C5-C6-O7 -5°; C5-C6-C8-P9 76°; C6-C8-P9-C10 75° | 0.56
4: C1-C2-C4-C5 178°; C4-C5-C6-O7 6°; C5-C6-C8-P9 -77°; C6-C8-P9-C10 -73° | 0.70
5: C1-C2-C4-C5 1°; C4-C5-C6-O7 -179°; C5-C6-C8-P9 170°; C6-C8-P9-C10 174° | 1.53